## Calculated electron affinities of radicals (isolated molecules, 298.15 K, ±0.6 kcal/mol)

radical: anion; electron affinity (kcal/mol)
- N#Cc1ccc2cccc([O])c2c1: N#Cc1ccc2cccc([O-])c2c1; 65.6